**Computed effects of one substituent (gas phase, 298.15 K, machine-learned potential, ±1.9 kJ/mol)**

Bond dissociation enthalpy:

substituent	molecule	product	bond dissociation enthalpy (kJ/mol)
H	C=CCCC=S	C=CC[CH]C=S + [H]	329
cyano	C=CCCC(=S)C#N	C=CC[CH]C(=S)C#N + [H]	330
carbamoyl	C=CCCC(=S)C(N)=O	C=CC[CH]C(=S)C(N)=O + [H]	336
4-chlorophenyl	C=CCCC(=S)c1ccc(Cl)cc1	C=CC[CH]C(=S)c1ccc(Cl)cc1 + [H]	341
2-hydroxyethyl	C=CCCC(=S)CCO	C=CC[CH]C(=S)CCO + [H]	343
2-thienyl	C=CCCC(=S)c1cccs1	C=CC[CH]C(=S)c1cccs1 + [H]	356
amino	C=CCCC(N)=S	C=CC[CH]C(N)=S + [H]	371

substituent	molecule	product	bond dissociation enthalpy (kJ/mol)
isopropenyl	C=C(C)CCP(C)C	[CH2]C(=C)C + [CH2]P(C)C	296
4-nitrophenyl	CP(C)CCc1ccc([N+](=O)[O-])cc1	[CH2]P(C)C + [CH2]c1ccc([N+](=O)[O-])cc1	301
amino	CP(C)CCN	[CH2]P(C)C + [CH2]N	322
formyl	CP(C)CCC=O	[CH2]P(C)C + [CH2]C=O	325
methoxy	COCCP(C)C	[CH2]OC + [CH2]P(C)C	341
methyl	CCCP(C)C	[CH2]C + [CH2]P(C)C	349
2-hydroxyethyl	CP(C)CCCCO	[CH2]P(C)C + [CH2]CCO	350
H	CCP(C)C	[CH3] + [CH2]P(C)C	352
methylsulfinyl	CP(C)CCS(C)=O	[CH2]P(C)C + [CH2]S(C)=O	355
difluoromethyl	CP(C)CCC(F)F	[CH2]P(C)C + [CH2]C(F)F	362

Deprotonation enthalpy:

substituent	molecule	product	deprotonation enthalpy (kJ/mol)
nitro	N#CCCC[N+](=O)[O-]	N#CCC[CH-][N+](=O)[O-]	1437
formyl	N#CCCCC=O	N#CCC[CH-]C=O	1474
acetyl	CC(=O)CCCC#N	CC(=O)[CH-]CCC#N	1491
methylsulfonyl	CS(=O)(=O)CCCC#N	CS(=O)(=O)[CH-]CCC#N	1493
carboxy	N#CCCCC(=O)O	N#CCC[CH-]C(=O)O	1495
methoxycarbonyl	COC(=O)CCCC#N	COC(=O)[CH-]CCC#N	1507
cyano	N#CCCCC#N	N#C[CH-]CCC#N	1517
carbamoyl	N#CCCCC(N)=O	N#CCC[CH-]C(N)=O	1521